Conformers (computed, isolated molecules, atoms numbered as in the SMILES, hydrogens last, machine-learned potential, ±0.004 eV):

CN(C)[C@H](F)Cc1ccc(C#N)cc1

conformer	shape	ΔE (eV)
1	C1-N2-C4-F5 65°; N2-C4-C6-C7 -168°; C4-C6-C7-C8 -80°	0.000
2	C1-N2-C4-F5 57°; N2-C4-C6-C7 -69°; C4-C6-C7-C8 -99°	0.011
3	C1-N2-C4-F5 57°; N2-C4-C6-C7 -66°; C4-C6-C7-C8 90°	0.012
4	C1-N2-C4-F5 59°; N2-C4-C6-C7 68°; C4-C6-C7-C8 -120°	0.090
5	C1-N2-C4-F5 -159°; N2-C4-C6-C7 -170°; C4-C6-C7-C8 97°	0.152

CN(C)C[C@H](F)C1CC1

conformer	shape	ΔE (eV)
1	C1-N2-C4-C5 -168°; N2-C4-C5-F6 -77°; C4-C5-C7-C8 -162°	0.000
2	C1-N2-C4-C5 -71°; N2-C4-C5-F6 78°; C4-C5-C7-C8 -160°	0.004
3	C1-N2-C4-C5 162°; N2-C4-C5-F6 -67°; C4-C5-C7-C8 -162°	0.038
4	C1-N2-C4-C5 70°; N2-C4-C5-F6 -66°; C4-C5-C7-C8 -161°	0.045
5	C1-N2-C4-C5 67°; N2-C4-C5-F6 -85°; C4-C5-C7-C8 -48°	0.073

CN(C)C[C@H](F)C=O

conformer	shape	ΔE (eV)
1	C1-N2-C4-C5 151°; N2-C4-C5-F6 68°; C4-C5-C7-O8 -69°	0.000
2	C1-N2-C4-C5 72°; N2-C4-C5-F6 -80°; C4-C5-C7-O8 -45°	0.017
3	C1-N2-C4-C5 -66°; N2-C4-C5-F6 -75°; C4-C5-C7-O8 -57°	0.053
4	C1-N2-C4-C5 -78°; N2-C4-C5-F6 -69°; C4-C5-C7-O8 -60°	0.058
5	C1-N2-C4-C5 -157°; N2-C4-C5-F6 -172°; C4-C5-C7-O8 116°	0.102

CN(C)C[C@H](F)OC(F)(F)F

conformer	shape	ΔE (eV)
1	C1-N2-C4-C5 -153°; N2-C4-C5-F6 -68°; C4-C5-O7-C8 -151°; C5-O7-C8-F9 -176°	0.000
2	C1-N2-C4-C5 -156°; N2-C4-C5-F6 -170°; C4-C5-O7-C8 -148°; C5-O7-C8-F9 -56°	0.011
3	C1-N2-C4-C5 -77°; N2-C4-C5-F6 -65°; C4-C5-O7-C8 -151°; C5-O7-C8-F9 -55°	0.029
4	C1-N2-C4-C5 69°; N2-C4-C5-F6 -66°; C4-C5-O7-C8 -151°; C5-O7-C8-F9 -176°	0.043
5	C1-N2-C4-C5 -71°; N2-C4-C5-F6 -171°; C4-C5-O7-C8 -154°; C5-O7-C8-F9 62°	0.044